Bonds broken and formed, computed (isolated molecules, 298.15 K, bond dissociation enthalpies in kJ/mol, ±2 kJ/mol):

NC(F)C(=O)NCBr + hydrogen bromide, Br → NC(F)Br + O=CNCBr
Broken: C-C in NC(F)C(=O)NCBr 363.2, Br-H in hydrogen bromide, Br 364.7
Formed: C-Br in NC(F)Br 287.1, C-H in O=CNCBr 394.5
ΔH = 727.9 - 681.6 = 46.3 kJ/mol

CC(N)CCS + chlorine, ClCl → NC(Cl)CCS + chloromethane, CCl
Broken: C-C in CC(N)CCS 347.8, Cl-Cl in chlorine, ClCl 242.0
Formed: C-Cl in NC(Cl)CCS 346.5, C-Cl in chloromethane, CCl 349.7
ΔH = 589.8 - 696.2 = -106.4 kJ/mol